Calculated positions (Å), a relaxed molecule. Atoms in the order of the SMILES, hydrogens last

atom	x (Å)	y (Å)	z (Å)
N1	-3.25	0.73	-1.38
C2	-1.84	0.50	-1.19
C3	-1.37	0.04	0.19
S4	-2.44	-0.23	1.38
C5	0.09	-0.13	0.36
C6	0.97	0.01	-0.72
C7	2.34	-0.15	-0.56
C8	2.83	-0.45	0.70
F9	4.15	-0.61	0.87
C10	1.99	-0.60	1.80
C11	0.63	-0.44	1.62
H12	-3.57	1.42	-0.71
H13	-3.76	-0.11	-1.16
H14	-1.50	-0.24	-1.91
H15	-1.30	1.42	-1.43
H16	0.60	0.25	-1.70
H17	3.03	-0.05	-1.39
H18	2.42	-0.83	2.76
H19	-0.04	-0.54	2.46

Bonds of each atom but hydrogen, with their lengths:
N1: C2 1.44, H12 1.01, H13 1.01
C2: N1 1.44, C3 1.53, H14 1.09, H15 1.09
C3: C2 1.53, S4 1.62, C5 1.48
S4: C3 1.62
C5: C3 1.48, C6 1.40, C11 1.41
C6: C5 1.40, C7 1.39, H16 1.07
C7: C6 1.39, C8 1.38, H17 1.08
C8: C7 1.38, F9 1.34, C10 1.39
F9: C8 1.34
C10: C8 1.39, C11 1.38, H18 1.08
C11: C5 1.41, C10 1.38, H19 1.08

Double bond: C3=S4
Aromatic bonds: C5:C6, C5:C11, C6:C7, C7:C8, C8:C10, C10:C11

SMILES: NCC(=S)c1ccc(F)cc1